## Heats of reaction, calculated (gas phase, 298.15 K, ±4 kJ/mol)

| reaction | heat of reaction (kJ/mol) | ΔG (kJ/mol) |
| --- | --- | --- |
| NCNc1ccnnn1 + nitric acid (O[N+](=O)[O-]) ⇌ NCNc1cc([N+](=O)[O-])nnn1 + water (O) | -104.0 | -98.2 |
| NCNc1ccnnn1 + chlorine (ClCl) ⇌ NC(Cl)Nc1ccnnn1 + hydrogen chloride (Cl) | -131.0 | -127.0 |
| NCNc1ccnnn1 + chlorine (ClCl) ⇌ NCNc1cc(Cl)nnn1 + hydrogen chloride (Cl) | -122.6 | -120.1 |
| NCNc1ccnnn1 + chlorine (ClCl) ⇌ NCNc1nnncc1Cl + hydrogen chloride (Cl) | -122.3 | -119.9 |
| NCNc1ccnnn1 + nitric acid (O[N+](=O)[O-]) ⇌ NCNc1nnncc1[N+](=O)[O-] + water (O) | -115.9 | -108.2 |
| NCNc1cncc(OC(=O)C2CCC(NN)CC2)c1 + nitric acid (O[N+](=O)[O-]) ⇌ NCNc1cncc(OC(=O)C2CCC(NN)CC2)c1[N+](=O)[O-] + water (O) | -110.1 | -100.4 |
| NCNc1cncc(OC(=O)C2CCC(NN)CC2)c1 + methane (C) ⇌ CC1CCC(NN)CC1 + NCNc1cncc(OC=O)c1 | 35.2 | 22.8 |
| NCNc1cncc(OC(=O)C2CCC(NN)CC2)c1 + chlorine (ClCl) ⇌ NCNc1cnc(Cl)c(OC(=O)C2CCC(NN)CC2)c1 + hydrogen chloride (Cl) | -131.7 | -128.2 |
| NCNc1cncc(OC(=O)C2CCC(NN)CC2)c1 + water (O) ⇌ NCNc1cncc(O)c1 + NNC1CCC(C(=O)O)CC1 | -15.9 | -24.4 |
| NCNc1cncc(OC(=O)C2CCC(NN)CC2)c1 + chlorine (ClCl) ⇌ NCNc1cncc(OC(=O)C2CCC(NN)CC2)c1Cl + hydrogen chloride (Cl) | -120.1 | -115.9 |
| NCNc1cncc(OC(=O)C2CCC(NN)CC2)c1 + nitric acid (O[N+](=O)[O-]) ⇌ NCNc1cnc([N+](=O)[O-])c(OC(=O)C2CCC(NN)CC2)c1 + water (O) | -117.0 | -108.7 |
| NCNc1cncc(OC(=O)C2CCC(NN)CC2)c1 + chlorine (ClCl) ⇌ NCNc1cncc(OC(=O)C2(Cl)CCC(NN)CC2)c1 + hydrogen chloride (Cl) | -129.2 | -123.4 |
| NCNc1cncc(OC(=O)C2CCC(NN)CC2)c1 + chlorine (ClCl) ⇌ NCNc1cncc(OC(=O)C2CCC(NN)CC2Cl)c1 + hydrogen chloride (Cl) | -132.4 | -128.7 |
| NCNc1nc(F)no1 + chlorine (ClCl) ⇌ NC(Cl)Nc1nc(F)no1 + hydrogen chloride (Cl) | -124.6 | -121.2 |
| NCOB(OCC(O)C1CCCOCC1)c1cnno1 ⇌ NCOB(OC=CC1CCCOCC1)c1cnno1 + water (O) | 39.8 | -11.2 |
| NCOB(OCC(O)C1CCCOCC1)c1cnno1 + methane (C) ⇌ CC1CCCOCC1 + NCOB(OCCO)c1cnno1 | 34.1 | 15.0 |
| NCOB(OCC(O)C1CCCOCC1)c1cnno1 + chlorine (ClCl) ⇌ NCOB(OCC(O)C1CCCOCC1)c1onnc1Cl + hydrogen chloride (Cl) | -90.5 | -88.4 |
| NCOB(OCC(O)C1CCCOCC1)c1cnno1 + chlorine (ClCl) ⇌ NCOB(OCC(O)(Cl)C1CCCOCC1)c1cnno1 + hydrogen chloride (Cl) | -122.6 | -122.8 |
| NCOB(OCC(O)C1CCCOCC1)c1cnno1 + methane (C) ⇌ CCOB(OCN)c1cnno1 + OCC1CCCOCC1 | 36.9 | 18.7 |
| NCOB(OCC(O)C1CCCOCC1)c1cnno1 ⇌ NCOB(OCC=C1CCCOCC1)c1cnno1 + water (O) | 61.0 | 12.0 |
| NCOB(OCC(O)C1CCCOCC1)c1cnno1 ⇌ NCOB(OCC(=O)C1CCCOCC1)c1cnno1 + hydrogen ([H][H]) | 79.5 | 41.5 |
| NCOB(OCC(O)C1CCCOCC1)c1cnno1 + chlorine (ClCl) ⇌ NCOB(OCC(O)C1CCOCCC1Cl)c1cnno1 + hydrogen chloride (Cl) | -126.3 | -121.7 |
| NCOC(NN)(C(=O)NC1CCCO1)c1ccccc1 + water (O) ⇌ NC1CCCO1 + NCOC(NN)(C(=O)O)c1ccccc1 | 30.1 | 22.6 |
| NCOC(NN)(C(=O)NC1CCCO1)c1ccccc1 + methane (C) ⇌ toluene (Cc1ccccc1) + NCOC(NN)C(=O)NC1CCCO1 | 18.6 | -1.3 |
| NCOC(NN)(C(=O)NC1CCCO1)c1ccccc1 + nitric acid (O[N+](=O)[O-]) ⇌ NCOC(NN)(C(=O)NC1CCCO1)c1cccc([N+](=O)[O-])c1 + water (O) | -126.5 | -120.2 |
| NCOC(NN)(C(=O)NC1CCCO1)c1ccccc1 + chlorine (ClCl) ⇌ NCOC(NN)(C(=O)NC1CCCO1)c1cccc(Cl)c1 + hydrogen chloride (Cl) | -120.7 | -117.5 |
| NCOC(NN)(C(=O)NC1CCCO1)c1ccccc1 + chlorine (ClCl) ⇌ NCOC(NN)(C(=O)NC1CCC(Cl)O1)c1ccccc1 + hydrogen chloride (Cl) | -149.1 | -145.3 |
| NCOC(NN)(C(=O)NC1CCCO1)c1ccccc1 + chlorine (ClCl) ⇌ NCOC(NN)(C(=O)NC1CCCO1)c1ccccc1Cl + hydrogen chloride (Cl) | -108.8 | -109.1 |
| NCOC(NN)(C(=O)NC1CCCO1)c1ccccc1 + methane (C) ⇌ CC(NN)(OCN)c1ccccc1 + O=CNC1CCCO1 | 30.0 | 15.7 |
| NCOC(NN)(C(=O)NC1CCCO1)c1ccccc1 + chlorine (ClCl) ⇌ NCOC(NN)(C(=O)NC1OCCC1Cl)c1ccccc1 + hydrogen chloride (Cl) | -133.2 | -128.8 |
| NCOC1(F)CCCCN(C=O)C1C(N)=O + chlorine (ClCl) ⇌ NC(=O)C1N(C=O)CCCCC1(F)OC(N)Cl + hydrogen chloride (Cl) | -118.7 | -114.7 |
| NCOC1(F)CCCCN(C=O)C1C(N)=O + hydrogen peroxide (OO) ⇌ NCOC1(F)CCCCN(C(=O)O)C1C(N)=O + water (O) | -339.2 | -330.9 |
| NCOC1(F)CCCCN(C=O)C1C(N)=O + methane (C) ⇌ CC1N(C=O)CCCCC1(F)OCN + formamide (NC=O) | 33.6 | 22.2 |
| NCOC1(F)CCCCN(C=O)C1C(N)=O + chlorine (ClCl) ⇌ NCOC1(F)CCCC(Cl)N(C=O)C1C(N)=O + hydrogen chloride (Cl) | -109.3 | -103.2 |
| NCOC1(F)CCCCN(C=O)C1C(N)=O + water (O) ⇌ ammonia (N) + NCOC1(F)CCCCN(C=O)C1C(=O)O | 14.8 | 15.2 |
| NCOCc1ccoc1 + methane (C) ⇌ COCN + Cc1ccoc1 | 17.2 | 8.7 |
| NCOCc1ccoc1 + nitric acid (O[N+](=O)[O-]) ⇌ NCOCc1cocc1[N+](=O)[O-] + water (O) | -117.5 | -110.9 |
| NCOCc1ccoc1 + chlorine (ClCl) ⇌ NC(Cl)OCc1ccoc1 + hydrogen chloride (Cl) | -150.2 | -145.4 |
| NCOCc1ccoc1 + chlorine (ClCl) ⇌ NCOCc1ccoc1Cl + hydrogen chloride (Cl) | -113.7 | -110.7 |
| NCOCc1ccoc1 + chlorine (ClCl) ⇌ NCOC(Cl)c1ccoc1 + hydrogen chloride (Cl) | -139.5 | -136.6 |
| NCOCc1ccoc1 + chlorine (ClCl) ⇌ NCOCc1cocc1Cl + hydrogen chloride (Cl) | -110.3 | -108.8 |
| NCOCc1ccoc1 + nitric acid (O[N+](=O)[O-]) ⇌ NCOCc1coc([N+](=O)[O-])c1 + water (O) | -105.2 | -98.7 |
| NCOCc1cn[nH]c1CCO ⇌ NCOCc1cn[nH]c1CC=O + hydrogen ([H][H]) | 87.9 | 48.6 |
| NCOCc1cn[nH]c1CCO ⇌ C=Cc1[nH]ncc1COCN + water (O) | 43.9 | -5.6 |
| NCOCc1cn[nH]c1CCO + chlorine (ClCl) ⇌ NCOCc1cn[nH]c1C(Cl)CO + hydrogen chloride (Cl) | -117.9 | -114.3 |
| NCOCc1cn[nH]c1CCO + chlorine (ClCl) ⇌ NCOCc1c(Cl)n[nH]c1CCO + hydrogen chloride (Cl) | -108.4 | -106.8 |
| NCOCc1cn[nH]c1CCO + nitric acid (O[N+](=O)[O-]) ⇌ NCOCc1c([N+](=O)[O-])n[nH]c1CCO + water (O) | -104.6 | -99.1 |
| NCOCc1cn[nH]c1CCO + methane (C) ⇌ CCc1[nH]ncc1COCN + methanol (CO) | 43.9 | 29.8 |
| NCOCc1cn[nH]c1CCO + chlorine (ClCl) ⇌ NCOCc1cn[nH]c1CC(O)Cl + hydrogen chloride (Cl) | -128.8 | -128.3 |
| NCOCc1cn[nH]c1CCO + methane (C) ⇌ COCN + Cc1cn[nH]c1CCO | 32.0 | 16.1 |